**Reaction enthalpies from bond strengths, calculated (gas phase, 298.15 K, bond dissociation enthalpies in kJ/mol, machine-learned potential, ±2 kJ/mol)**

NCc1ccncn1 + bromine (BrBr) → Brc1ccncn1 + NCBr; broken C-C in NCc1ccncn1 386.6, Br-Br in bromine (BrBr) 192.5; formed C-Br in Brc1ccncn1 320.5, C-Br in NCBr 285.1; ΔH 579.1 - 605.6 = -26.5 kJ/mol

CCCC[N+](=O)[O-] + hydrogen bromide (Br) → O=[N+]([O-])CCBr + ethane (CC); broken C-C in CCCC[N+](=O)[O-] 378.7, Br-H in hydrogen bromide (Br) 364.7; formed C-Br in O=[N+]([O-])CCBr 291.8, C-H in ethane (CC) 422.8; ΔH 743.4 - 714.6 = 28.8 kJ/mol

ClCC1CS1 + hydrogen peroxide (OO) → OC1CS1 + OCCl; broken C-C in ClCC1CS1 382.0, O-O in hydrogen peroxide (OO) 209.5; formed C-O in OC1CS1 408.5, C-O in OCCl 395.7; ΔH 591.5 - 804.2 = -212.7 kJ/mol

O=Cc1coc(F)n1 + chloromethane (CCl) → acetaldehyde (CC=O) + Fc1nc(Cl)co1; broken C-C in O=Cc1coc(F)n1 436.3, C-Cl in chloromethane (CCl) 349.7; formed C-C in acetaldehyde (CC=O) 353.0, C-Cl in Fc1nc(Cl)co1 419.1; ΔH 786.0 - 772.1 = 13.9 kJ/mol

CS(=O)(=O)C=CCCl + ammonia (N) → CS(=O)(=O)C=CCN + hydrogen chloride (Cl); broken C-Cl in CS(=O)(=O)C=CCCl 288.1, N-H in ammonia (N) 448.6; formed C-N in CS(=O)(=O)C=CCN 301.9, Cl-H in hydrogen chloride (Cl) 431.1; ΔH 736.7 - 733.0 = 3.7 kJ/mol